# Computed bond lengths and angles (isolated molecules, atoms numbered as in the SMILES, hydrogens last)

## N#Cc1ccc(Cc2cccc(O)c2)cc1

bond	length (Å)
N1#C2	1.158
C2-C3	1.434
C3:C4	1.394
C4:C5	1.389
C5:C6	1.393
C6-C7	1.509
C7-C8	1.510
C8:C9	1.397
C9:C10	1.386
C10:C11	1.393
C11:C12	1.388
C12-O13	1.364
C12:C14	1.393
C6:C15	1.397
C15:C16	1.385
C16:C3	1.398
C14:C8	1.389

angle	value (degrees)
N1-C2-C3	179.9
C2-C3-C4	120.0
C2-C3-C16	120.0
C4-C3-C16	120.0
C3-C4-C5	119.6
C4-C5-C6	121.0
C5-C6-C7	121.1
C5-C6-C15	118.8
C7-C6-C15	120.1
C6-C7-C8	112.4
C7-C8-C9	120.0
C7-C8-C14	120.5
C9-C8-C14	119.5
C8-C9-C10	120.0

## NN[C@@]12CCCN[C@H]1CCc1nnccc1N2

bond	length (Å)
N1-N2	1.429
N2-C3	1.454
C3-C4	1.533
C4-C5	1.520
C5-C6	1.522
C6-N7	1.458
N7-C8	1.456
C8-C9	1.528
C9-C10	1.529
C10-C11	1.494
C11:N12	1.327
N12:N13	1.337
N13:C14	1.328
C14:C15	1.391
C15:C16	1.383
C16-N17	1.389
C8-C3	1.547
C16:C11	1.412
N17-C3	1.490

angle	value (degrees)
N1-N2-C3	110.6
N2-C3-C4	109.8
N2-C3-C8	108.0
N2-C3-N17	111.3
C4-C3-C8	108.8
C4-C3-N17	106.3
C8-C3-N17	112.6
C3-C4-C5	112.9
C4-C5-C6	109.4
C5-C6-N7	112.7
C6-N7-C8	113.5
N7-C8-C9	107.2
N7-C8-C3	112.7
C9-C8-C3	115.3

## FC(F)(F)O[C@@H]1CCO[C@](S)(S[C@H]2CCCCCN2)S1

bond	length (Å)
F1-C2	1.333
C2-F3	1.339
C2-F4	1.318
C2-O5	1.345
O5-C6	1.432
C6-C7	1.508
C7-C8	1.518
C8-O9	1.427
O9-C10	1.392
C10-S11	1.829
C10-S12	1.805
S12-C13	1.870
C13-C14	1.531
C14-C15	1.531
C15-C16	1.529
C16-C17	1.525
C17-C18	1.523
C18-N19	1.460
C10-S20	1.836
S20-C6	1.825
N19-C13	1.428

angle	value (degrees)
F1-C2-F3	106.7
F1-C2-F4	108.9
F1-C2-O5	112.7
F3-C2-F4	108.4
F3-C2-O5	112.0
F4-C2-O5	108.1
C2-O5-C6	115.4
O5-C6-C7	108.4
O5-C6-S20	106.2
C7-C6-S20	111.0
C6-C7-C8	111.4
C7-C8-O9	112.8
C8-O9-C10	116.2
O9-C10-S11	113.9